Reaction energies (computed, gas phase, 298.15 K, ±0.5 kcal/mol)

reaction: ΔH (kcal/mol) | ΔG (kcal/mol)
C#CC1COC(O)C1 + methane, C → acetylene, C#C + CC1COC(O)C1: 6.2 | 6.4
C#CC1COC(O)C1 → C#CC1COC(=O)C1 + hydrogen, [H][H]: 4.6 | -3.8
C#CC1COC(O)C1 → C#CC1C=COC1 + water, O: 16.9 | 5.7
C#CC1COC(O)C1 + hydrogen, [H][H] → C=CC1COC(O)C1: -40.9 | -32.1